Conformers (calculated, gas phase, atoms numbered as in the SMILES, hydrogens last, ±0.004 eV)

FC#C[C@@H]1CCCC[C@H]2CCN[C@]2(C(F)F)N1

conformer: shape; ΔE (eV)
1: N12-C13-C14-F15 164°; 0.000
2: N12-C13-C14-F15 53°; 0.005
3: N12-C13-C14-F15 -66°; 0.031
4: N12-C13-C14-F15 56°; 0.040
5: N12-C13-C14-F15 170°; 0.127

F/C(=C\c1ccncc1C(F)(F)F)c1ncnc2cccc(F)c12

conformer: shape | ΔE (eV)
1: C2-C3-C4-C5 -24°; C8-C9-C10-F11 123°; F1-C2-C14-N15 131° | 0.000
2: C2-C3-C4-C5 23°; C8-C9-C10-F11 117°; F1-C2-C14-N15 132° | 0.000
3: C2-C3-C4-C5 -15°; C8-C9-C10-F11 -119°; F1-C2-C14-N15 -131° | 0.002

F[C@@H](CCCc1nc[nH]n1)c1cnc[nH]1

1: F1-C2-C3-C4 -174°; C2-C3-C4-C5 -82°; C3-C4-C5-C6 -60°; C4-C5-C6-N7 83°; F1-C2-C11-C12 98°; hydrogen bond N15-H···N7 2.03 Å | 0.000
2: F1-C2-C3-C4 68°; C2-C3-C4-C5 -82°; C3-C4-C5-C6 74°; C4-C5-C6-N7 43°; F1-C2-C11-C12 127°; hydrogen bond N15-H···N7 1.94 Å | 0.048
3: F1-C2-C3-C4 -31°; C2-C3-C4-C5 103°; C3-C4-C5-C6 -62°; C4-C5-C6-N7 81°; F1-C2-C11-C12 114°; hydrogen bond N15-H···N7 2.10 Å | 0.120
4: F1-C2-C3-C4 178°; C2-C3-C4-C5 57°; C3-C4-C5-C6 53°; C4-C5-C6-N7 65°; F1-C2-C11-C12 123° | 0.132
5: F1-C2-C3-C4 -176°; C2-C3-C4-C5 77°; C3-C4-C5-C6 -68°; C4-C5-C6-N7 131°; F1-C2-C11-C12 -21°; hydrogen bond N15-H···N10 2.04 Å | 0.149